A distorted molecule: computed positions (Å) and forces (meV/Å, ±9); atoms in the order of the SMILES, hydrogens last

## C#CC[C@H](/C=C\N)OC=C

Energy above the relaxed shape: 7661 meV

atom  x (Å)   y (Å)   z (Å)   Fx (meV/Å)  Fy (meV/Å)  Fz (meV/Å)
C1    -3.653  0.976   0.860   11777       1976        -3485
C2    -2.345  1.213   0.503   -11624      -2019       2501
C3    -1.089  1.459   -0.058  5604        1732        -691
C4    -0.046  0.309   0.231   1347        9837        10653
C5    1.378   0.663   0.179   -1852       898         3242
C6    1.989   0.663   -0.897  2683        -2037       -10300
N7    1.251   0.195   -2.346  500         -1504       2060
O8    -0.513  -0.677  -0.255  -2314       -11690      -3234
C9    -0.070  -1.934  0.271   2639        1568        4371
C10   0.760   -2.191  1.470   -4621       4552        -6636
H11   -4.615  0.889   1.185   -1836       -213        788
H12   -0.837  1.529   -1.197  -1635       552         1609
H13   -0.580  2.360   0.501   -1150       -1212       -1369
H14   -0.162  0.260   1.749   6           -130        -3141
H15   2.058   1.168   0.846   -1003       -131        1585
H16   3.049   0.960   -1.016  -926        -227        -276
H17   0.303   -0.409  -2.039  3824        1651        -1409
H18   1.946   -0.355  -3.063  -2314       1450        2851
H19   -0.665  -2.652  -0.141  -1121       -1915       -1137
H20   1.371   -1.426  1.781   1143        1368        1089
H21   0.979   -3.143  1.558   872         -4502       930

Bond to hydrogen, length, relaxed length, force on H away from its neighbour:
C1–H11 1.019 1.061 2003
C3–H12 1.169 1.091 -1888
C3–H13 1.176 1.090 -2077
C4–H14 1.523 1.092 -3127
C5–H15 1.078 1.081 287
C6–H16 1.107 1.081 -918
N7–H17 1.165 1.007 -4338
N7–H18 1.140 1.005 -3903
C9–H19 1.019 1.081 2462
C10–H20 1.027 1.077 2028
C10–H21 0.981 1.077 4648